Calculated positions (bohr), relaxed molecules. Atoms in the order of the SMILES, hydrogens last

atom x y z
C1 4.237 -3.441 2.464
C2 3.322 -1.207 3.170
C3 1.113 0.130 1.968
N4 -0.442 -1.609 0.535
C5 -1.215 -1.260 -1.899
C6 -0.994 0.813 -3.349
S7 -2.337 0.677 -6.402
C8 0.552 0.972 -8.165
O9 -3.222 -1.956 -6.797
N10 -0.226 1.586 3.881
C11 -1.432 -0.012 5.763
C12 -2.071 3.280 2.755
H13 5.865 -4.241 3.399
H14 3.417 -4.509 0.927
H15 4.212 -0.158 4.686
H16 1.858 1.505 0.619
H17 -0.651 -3.355 1.243
H18 -2.139 -2.881 -2.751
H19 -0.238 2.617 -2.767
H20 0.059 0.940 -10.159
H21 1.755 -0.623 -7.679
H22 1.459 2.757 -7.685
H23 -2.192 1.176 7.260
H24 -2.992 -1.134 4.975
H25 -0.055 -1.296 6.592
H26 -3.569 2.269 1.735
H27 -2.941 4.406 4.241
H28 -1.132 4.560 1.445

SMILES: C=C[C@@H](N/C=C/[S@@](C)=O)N(C)C

atom x y z
C1 2.307 4.460 4.527
O2 0.215 3.518 3.148
C3 0.830 1.679 1.464
C4 -0.947 0.347 0.244
C5 -3.717 0.735 0.683
C6 -0.228 -1.559 -1.583
C7 -1.637 -3.173 -3.015
C8 0.110 -4.627 -4.481
C9 2.440 -3.795 -3.835
O10 2.279 -1.924 -2.073
H11 1.595 5.972 5.714
H12 3.131 2.986 5.713
H13 3.751 5.206 3.260
H14 2.828 1.371 1.141
H15 -4.661 1.306 -1.057
H16 -4.607 -1.009 1.327
H17 -4.023 2.189 2.098
H18 -3.665 -3.300 -3.022
H19 -0.315 -6.085 -5.831
H20 4.316 -4.298 -4.420

SMILES: CO/C=C(\C)c1ccco1

atom x y z
O1 -2.491 -0.831 -8.144
N2 -0.625 0.137 -7.191
O3 1.233 0.857 -8.356
C4 -0.613 0.455 -4.433
C5 -2.701 -0.334 -3.064
C6 -2.679 -0.016 -0.460
C7 -0.602 1.072 0.748
C8 -0.559 1.334 3.573
C9 0.364 -1.063 4.905
O10 -1.080 -3.174 4.461
N11 3.062 -1.530 4.021
O12 4.670 -0.084 4.811
O13 3.392 -3.226 2.500
C14 1.469 1.846 -0.691
C15 1.479 1.544 -3.296
H16 -4.289 -1.165 -4.034
H17 -4.292 -0.609 0.644
H18 -2.453 1.686 4.297
H19 0.653 2.895 4.148
H20 0.509 -0.760 6.931
H21 -0.592 -3.850 2.838
H22 3.087 2.687 0.232
H23 3.060 2.130 -4.441

SMILES: O=[N+]([O-])c1ccc(C[C@@H](O)[N+](=O)[O-])cc1

atom x y z
C1 1.608 2.349 0.935
N2 -0.764 1.043 1.362
C3 -0.444 -1.011 3.148
C4 -1.911 0.200 -0.985
C5 -0.453 -1.790 -2.464
C6 0.828 -1.210 -4.507
O7 1.932 -0.645 -6.323
H8 1.308 3.925 -0.356
H9 3.074 1.114 0.136
H10 2.299 3.099 2.722
H11 0.944 -2.421 2.515
H12 -2.249 -1.953 3.449
H13 0.198 -0.250 4.948
H14 -3.770 -0.567 -0.536
H15 -2.202 1.852 -2.177
H16 -0.399 -3.740 -1.872

SMILES: CN(C)CC=C=O

atom x y z
C1 -4.924 -2.106 3.329
C2 -2.819 -1.973 1.413
O3 -2.470 -3.652 -0.129
N4 -1.352 0.138 1.539
C5 0.842 0.638 0.084
C6 3.008 1.436 1.311
C7 5.113 2.149 -0.089
C8 4.934 2.015 -2.696
N9 2.879 1.219 -3.919
C10 0.850 0.540 -2.582
N11 -1.277 -0.120 -3.922
H12 -4.506 -3.633 4.641
H13 -5.177 -0.359 4.382
H14 -6.666 -2.573 2.350
H15 -1.711 1.348 2.958
H16 3.033 1.505 3.354
H17 6.829 2.779 0.817
H18 6.512 2.564 -3.877
H19 -2.213 -1.616 -3.187
H20 -0.889 -0.300 -5.777

SMILES: CC(=O)Nc1cccnc1N

atom x y z
C1 -4.048 -3.159 1.415
C2 -2.665 -1.056 1.292
C3 0.159 -0.887 1.593
C4 1.289 -3.081 3.099
N5 0.456 -3.325 5.712
C6 1.469 -0.723 -0.989
C7 0.532 1.453 -2.650
C8 0.884 3.981 -1.415
C9 -0.978 5.633 -1.036
C10 1.868 1.441 -5.182
F11 4.411 1.693 -4.870
F12 1.487 -0.794 -6.390
H13 -6.068 -3.101 1.119
H14 -3.225 -4.988 1.808
H15 -3.629 0.712 0.901
H16 0.566 0.861 2.626
H17 3.341 -2.876 3.105
H18 0.900 -4.856 2.123
H19 1.000 -1.793 6.718
H20 -1.454 -3.366 5.788
H21 1.178 -2.499 -1.995
H22 3.500 -0.507 -0.694
H23 -1.471 1.192 -3.078
H24 2.791 4.439 -0.816
H25 -2.896 5.217 -1.614
H26 -0.637 7.436 -0.142
H27 1.239 2.953 -6.429

SMILES: C=C[C@@H](CN)C[C@@H](C=C)C(F)F